**Conformers (calculated, gas phase, atoms numbered as in the SMILES, hydrogens last, ±0.1 kcal/mol)**

C[P@@](CS(C)(=O)=O)[C@H]1COCN(CO)[C@]1(C)C(C)(C)C

conformer: shape | relative energy (kcal/mol)
1: C1-P2-C3-S4 164°; P2-C3-S4-C5 159°; C1-P2-C8-C9 -41°; C11-N12-C13-O14 -69°; N12-C13-O14-H36 49°; P2 on C8 equatorial; C13 on N12 axial; C16 on C15 axial; C17 on C15 equatorial; hydrogen bond O14-H···O10 2.09 Å | 0.00
2: C1-P2-C3-S4 -61°; P2-C3-S4-C5 -166°; C1-P2-C8-C9 -27°; C11-N12-C13-O14 78°; N12-C13-O14-H36 47°; P2 on C8 equatorial; C13 on N12 axial; C16 on C15 axial; C17 on C15 equatorial | 2.48
3: C1-P2-C3-S4 -158°; P2-C3-S4-C5 15°; C1-P2-C8-C9 163°; C11-N12-C13-O14 92°; N12-C13-O14-H36 -62°; P2 on C8 axial; C13 on N12 equatorial; C16 on C15 equatorial; C17 on C15 axial; hydrogen bond O14-H···O6 1.91 Å | 2.52
4: C1-P2-C3-S4 -87°; P2-C3-S4-C5 -64°; C1-P2-C8-C9 -41°; C11-N12-C13-O14 131°; N12-C13-O14-H36 -53°; P2 on C8 equatorial; C13 on N12 axial; C16 on C15 axial; C17 on C15 equatorial | 3.32
5: C1-P2-C3-S4 -97°; P2-C3-S4-C5 172°; C1-P2-C8-C9 -38°; C11-N12-C13-O14 73°; N12-C13-O14-H36 -175° | 3.54

COCO[N+](=O)[O-]

1: C1-O2-C3-O4 68°; O2-C3-O4-N5 76°; C3-O4-N5-O6 12° | 0.00
2: C1-O2-C3-O4 -78°; O2-C3-O4-N5 97°; C3-O4-N5-O6 5° | 1.24
3: C1-O2-C3-O4 -73°; O2-C3-O4-N5 179°; C3-O4-N5-O6 3° | 2.17
4: C1-O2-C3-O4 128°; O2-C3-O4-N5 -74°; C3-O4-N5-O6 -9° | 2.21
5: C1-O2-C3-O4 179°; O2-C3-O4-N5 179°; C3-O4-N5-O6 -180° | 6.00

COC[C@@H]1C[C@@H]1CCO

1: C1-O2-C3-C4 68°; O2-C3-C4-C5 144°; C5-C6-C7-C8 -170°; C6-C7-C8-O9 54°; C7-C8-O9-H23 32°; hydrogen bond O9-H···O2 1.90 Å | 0.00
2: C1-O2-C3-C4 177°; O2-C3-C4-C5 159°; C5-C6-C7-C8 -147°; C6-C7-C8-O9 -55°; C7-C8-O9-H23 77° | 1.95
3: C1-O2-C3-C4 -180°; O2-C3-C4-C5 -85°; C5-C6-C7-C8 89°; C6-C7-C8-O9 -64°; C7-C8-O9-H23 51° | 2.75
4: C1-O2-C3-C4 64°; O2-C3-C4-C5 141°; C5-C6-C7-C8 -162°; C6-C7-C8-O9 -60°; C7-C8-O9-H23 -67° | 2.92
5: C1-O2-C3-C4 178°; O2-C3-C4-C5 147°; C5-C6-C7-C8 89°; C6-C7-C8-O9 -67°; C7-C8-O9-H23 176° | 3.16

COC[C@@H]1C[C@H]1CCO

1: C1-O2-C3-C4 177°; O2-C3-C4-C5 144°; C5-C6-C7-C8 155°; C6-C7-C8-O9 -62°; C7-C8-O9-H23 65°; hydrogen bond O9-H···O2 2.07 Å | 0.00
2: C1-O2-C3-C4 179°; O2-C3-C4-C5 139°; C5-C6-C7-C8 134°; C6-C7-C8-O9 49°; C7-C8-O9-H23 -74°; hydrogen bond O9-H···O2 2.08 Å | 0.89
3: C1-O2-C3-C4 -179°; O2-C3-C4-C5 -83°; C5-C6-C7-C8 -85°; C6-C7-C8-O9 -64°; C7-C8-O9-H23 177° | 4.03
4: C1-O2-C3-C4 -178°; O2-C3-C4-C5 -82°; C5-C6-C7-C8 148°; C6-C7-C8-O9 62°; C7-C8-O9-H23 -69° | 4.18
5: C1-O2-C3-C4 179°; O2-C3-C4-C5 152°; C5-C6-C7-C8 -83°; C6-C7-C8-O9 -177°; C7-C8-O9-H23 -61° | 4.26

O=C(C(=O)c1ccc(F)cc1)c1ccccc1

1: O1-C2-C3-O4 119°; C2-C3-C5-C6 -1°; O1-C2-C12-C13 178° | 0.00
2: O1-C2-C3-O4 -120°; C2-C3-C5-C6 5°; O1-C2-C12-C13 -180° | 0.00

CN[C@@H]1CS[C@]2(C)CSCC[C@@H]12

1: C1-N2-C3-C4 -64°; S5 on C6 equatorial; C7 on C6 axial; C3 on C12 equatorial | 0.00
2: C1-N2-C3-C4 61°; S5 on C6 equatorial; C7 on C6 axial; C3 on C12 equatorial | 1.21
3: C1-N2-C3-C4 -140°; S5 on C6 equatorial; C7 on C6 axial; C3 on C12 equatorial | 1.52
4: C1-N2-C3-C4 -63° | 5.98
5: C1-N2-C3-C4 61° | 7.14